# Proton affinities (computed, gas phase, 298.15 K, ±1.9 kJ/mol)

## COC(O)C(C)O

ion formed: atom, proton affinity (kJ/mol)
- C[OH+]C(O)C(C)O: O, 830.3
- COC(O)C(C)[OH2+]: O, 817.9
- COC([OH2+])C(C)O: O, 814.4

## COC(O)C(O)CO

- C[OH+]C(O)C(O)CO: O, 849.4
- COC([OH2+])C(O)CO: O, 845.1
- COC(O)C(O)C[OH2+]: O, 843.8
- COC(O)C([OH2+])CO: O, 824.2

## CS(=O)(=O)CC(O)CO

- CS(=O)(=O)CC(O)C[OH2+]: O, 854.2
- CS(=O)(=[OH+])CC(O)CO: O, 851.8
- CS(=O)(=O)CC([OH2+])CO: O, 848.0

## CSC(O)C(O)CCl

- C[SH+]C(O)C(O)CCl: S, 838.2
- CSC([OH2+])C(O)CCl: O, 819.3
- CSC(O)C([OH2+])CCl: O, 809.1

## N#CCC(O)C(O)C=O

- [NH+]#CCC(O)C(O)C=O: N, 793.4
- N#CCC(O)C(O)C=[OH+]: O, 786.4
- N#CCC(O)C([OH2+])C=O: O, 779.4

## N#CCC(O)C(O)F

- [NH+]#CCC(O)C(O)F: N, 796.9
- N#CCC(O)C([OH2+])F: O, 749.0
- N#CCC([OH2+])C(O)F: O, 745.7